## Calculated bond strengths (isolated molecules, 298.15 K, from a machine-learned potential, ±2 kJ/mol)

### CC(=O)OCOC(=O)NCC=O

bond	radicals formed	bond dissociation enthalpy (kJ/mol)
N-H	CC(=O)OCOC(=O)[N]CC=O + hydrogen atom ([H])	459
C-N	CC(=O)OCO[C]=O + [NH]CC=O	428
C-H	CC(=O)O[CH]OC(=O)NCC=O + hydrogen atom ([H])	419
C-H	[CH2]C(=O)OCOC(=O)NCC=O + hydrogen atom ([H])	413
C-O	CC(=O)OC[O] + O=[C]NCC=O	401
C-O	acetyl radical (C[C]=O) + [O]COC(=O)NCC=O	400
C-C	methyl radical ([CH3]) + O=[C]OCOC(=O)NCC=O	394
C-O	[CH2]OC(C)=O + [O]C(=O)NCC=O	378
C-H	CC(=O)OCOC(=O)NC[C]=O + hydrogen atom ([H])	377
C-N	CC(=O)OCOC([NH])=O + [CH2]C=O	376
C-O	CC([O])=O + [CH2]OC(=O)NCC=O	373
C-H	CC(=O)OCOC(=O)N[CH]C=O + hydrogen atom ([H])	332
C-C	[CH2]NC(=O)OCOC(C)=O + formyl radical ([CH]=O)	321

### OCC1C=CC=C1

bond	radicals formed	bond dissociation enthalpy (kJ/mol)
C-H	OCC1[C]=CC=C1 + hydrogen atom ([H])	483
C-H	OCC1C=[C]C=C1 + hydrogen atom ([H])	482
O-H	[O]CC1C=CC=C1 + hydrogen atom ([H])	438
C-H	O[CH]C1C=CC=C1 + hydrogen atom ([H])	399
C-O	hydroxyl radical ([OH]) + [CH2]C1C=CC=C1	396
C-H	OC[C]1C=CC=C1 + hydrogen atom ([H])	336
C-C	[CH2]O + [CH]1C=CC=C1	284

### NCC(=C=O)c1ccc(C(F)(F)F)cc1

bond	radicals formed	bond dissociation enthalpy (kJ/mol)
C-F	NCC(=C=O)c1ccc([C](F)F)cc1 + fluorine atom ([F])	496
C-H	NCC(=C=O)c1c[c]c(C(F)(F)F)cc1 + hydrogen atom ([H])	477
C-H	NCC(=C=O)c1[c]cc(C(F)(F)F)cc1 + hydrogen atom ([H])	471
C-C	NCC(=C=O)c1cc[c]cc1 + F[C](F)F	466
C-C	NC[C]=C=O + FC(F)(F)c1cc[c]cc1	445
N-H	[NH]CC(=C=O)c1ccc(C(F)(F)F)cc1 + hydrogen atom ([H])	423
C-C	[CH2]N + O=C=[C]c1ccc(C(F)(F)F)cc1	332
C-H	N[CH]C(=C=O)c1ccc(C(F)(F)F)cc1 + hydrogen atom ([H])	328
C-N	amino radical ([NH2]) + [CH2]C(=C=O)c1ccc(C(F)(F)F)cc1	320

### C=CCCC(C)CN

bond	radicals formed	bond dissociation enthalpy (kJ/mol)
C-H	[CH]=CCCC(C)CN + hydrogen atom ([H])	463
C-H	C=[C]CCC(C)CN + hydrogen atom ([H])	450
C-H	[CH2]C(CN)CCC=C + hydrogen atom ([H])	424
C-C	vinyl radical ([CH]=C) + [CH2]CC(C)CN	418
C-H	C=CC[CH]C(C)CN + hydrogen atom ([H])	414
N-H	C=CCCC(C)C[NH] + hydrogen atom ([H])	413
C-H	C=CCC[C](C)CN + hydrogen atom ([H])	405
C-H	C=CCCC(C)[CH]N + hydrogen atom ([H])	386
C-C	C=CCC[CH]CN + methyl radical ([CH3])	369
C-C	[CH2]CC=C + C[CH]CN	367
C-N	[CH2]C(C)CCC=C + amino radical ([NH2])	356
C-H	C=C[CH]CC(C)CN + hydrogen atom ([H])	354
C-C	C=CCC[CH]C + [CH2]N	335
C-C	allyl radical ([CH2]C=C) + [CH2]C(C)CN	310

### CCC1CCN(C=O)C1

bond	radicals formed	bond dissociation enthalpy (kJ/mol)
C-H	[CH2]CC1CCN(C=O)C1 + hydrogen atom ([H])	425
C-H	CCC1[CH]CN(C=O)C1 + hydrogen atom ([H])	417
C-H	C[CH]C1CCN(C=O)C1 + hydrogen atom ([H])	414
C-H	CC[C]1CCN(C=O)C1 + hydrogen atom ([H])	406
C-H	CCC1CCN([C]=O)C1 + hydrogen atom ([H])	392
C-N	CCC1CC[N]C1 + formyl radical ([CH]=O)	386
C-H	CCC1[CH]N(C=O)CC1 + hydrogen atom ([H])	384
C-H	CCC1C[CH]N(C=O)C1 + hydrogen atom ([H])	382
C-C	methyl radical ([CH3]) + [CH2]C1CCN(C=O)C1	375
C-C	ethyl radical ([CH2]C) + O=CN1C[CH]CC1	368